Calculated bonds broken and formed (isolated molecules, 298.15 K, bond dissociation enthalpies in kcal/mol, machine-learned potential, ±0.6 kcal/mol)

C=CC(OC(C)=O)c1ccc(C#N)cc1 + chloromethane (CCl) → CC(=O)OC(C)c1ccc(C#N)cc1 + vinyl chloride (C=CCl); broken C-C in C=CC(OC(C)=O)c1ccc(C#N)cc1 86.0, C-Cl in chloromethane (CCl) 83.6; formed C-C in CC(=O)OC(C)c1ccc(C#N)cc1 76.9, C-Cl in vinyl chloride (C=CCl) 94.6; ΔH 169.6 - 171.5 = -1.9 kcal/mol